## Reaction energies, calculated (gas phase, 298.15 K, ±3 kJ/mol)

| reaction | type | reaction enthalpy (kJ/mol) | Gibbs energy of reaction (kJ/mol) |
| --- | --- | --- | --- |
| CC (ethane) + CCCCC(C)(C)C ⇌ CCC(C)CC(C)(C)C + C (methane) | reverse of the exchange of groups with methane | -8.1 | -1.0 |
| CCC(C)(Cl)CC(C)(C)C + Cl (hydrogen chloride) ⇌ CCC(C)CC(C)(C)C + ClCl (chlorine) | reverse of the chlorination of a saturated carbon | 128.4 | 122.4 |
| CCC(C)C(Cl)C(C)(C)C + Cl (hydrogen chloride) ⇌ CCC(C)CC(C)(C)C + ClCl (chlorine) | reverse of the chlorination of a saturated carbon | 125.9 | 121.5 |
| CC(C)C (isobutane) + CCC(C)CC ⇌ CCC(C)CC(C)(C)C + C (methane) | reverse of the exchange of groups with methane | -12.5 | -1.8 |